Computed isomers (isolated molecules, 298.15 K)

**C8H16N2O5S2 (±1.1 kJ/mol)**

| isomer | enthalpy above the lowest of these (kJ/mol) |
| --- | --- |
| CS(=O)(=O)[C@@H]1C[C@H](NS(=O)(=O)[C@H]2CCO2)CN1 | 7.2 |
| CS(=O)(=O)[C@@H]1C[C@@H](NS(=O)(=O)[C@H]2CCO2)CN1 | 10.2 |
| CS(=O)(=O)[C@@H]1C[C@H](NS(=O)(=O)[C@@H]2CCO2)CN1 | 0.0 |
| CS(=O)(=O)[C@@H]1C[C@@H](NS(=O)(=O)[C@@H]2CCO2)CN1 | 6.4 |

**C12H19N3O2 (±1.1 kJ/mol)**

| isomer | enthalpy above the lowest of these (kJ/mol) |
| --- | --- |
| c1nnc(C[C@@]23CCCCCC[C@H]2COO3)[nH]1 | 9.1 |
| c1nnc(C[C@@]23CCCCCC[C@@H]2COO3)[nH]1 | 0.0 |

**C20H19NO3 (±1.4 kJ/mol)**

| isomer | enthalpy above the lowest of these (kJ/mol) |
| --- | --- |
| CO/C(=C/c1cc2ccccc2cc1[C@@H](O)c1ccccc1)NO | 0.0 |
| CO/C(=C\c1cc2ccccc2cc1[C@@H](O)c1ccccc1)NO | 7.7 |

**C11H10N2O5 (±3 kJ/mol)**

| isomer | enthalpy above the lowest of these (kJ/mol) |
| --- | --- |
| C=C(CO/C=C\c1ccc([N+](=O)[O-])cc1)[N+](=O)[O-] | 0.0 |
| C=C(CO/C=C/[N+](=O)[O-])c1ccc([N+](=O)[O-])cc1 | 3.3 |